Acidities, calculated (gas phase, 298.15 K, machine-learned potential, ±0.5 kcal/mol)

**N#CCC1CCC1[N+](=O)[O-]**

{"ion_formed": "N#CCC1CC[C-]1[N+](=O)[O-]", "atom": "C", "deprotonation_enthalpy_kcal_per_mol": 347.2}
{"ion_formed": "N#C[CH-]C1CCC1[N+](=O)[O-]", "atom": "C", "deprotonation_enthalpy_kcal_per_mol": 357.4}

**NCCC(=O)NCCl**

{"ion_formed": "NCCC(=O)[N-]CCl", "atom": "N", "deprotonation_enthalpy_kcal_per_mol": 346.8}
{"ion_formed": "NC[CH-]C(=O)NCCl", "atom": "C", "deprotonation_enthalpy_kcal_per_mol": 363.2}

**CCOC(=O)C(O)OC(C)=O**

{"ion_formed": "[CH2-]C(=O)OC(O)C(=O)OCC", "atom": "C", "deprotonation_enthalpy_kcal_per_mol": 359.0}
{"ion_formed": "CCOC(=O)[C-](O)OC(C)=O", "atom": "C", "deprotonation_enthalpy_kcal_per_mol": 372.9}